# Vibrations, calculated (gas phase, harmonic)

## FC(F)OCC[C@H]1CCCNCO1, C8H15F2NO2

Frequencies (harmonic, cm-1): 21, 29, 51, 98, 132, 171, 214, 234, 264, 292, 316, 360, 394, 456, 485, 501, 533, 575, 656, 682, 717, 791, 842, 856, 907, 937, 946, 981, 1021, 1044, 1071, 1077, 1098, 1101, 1131, 1137, 1164, 1184, 1194, 1212, 1241, 1260, 1278, 1288, 1302, 1331, 1350, 1376, 1386, 1393, 1398, 1402, 1406, 1420, 1432, 1453, 1469, 1479, 1488, 1500, 1517, 1521, 1523, 3011, 3017, 3027, 3033, 3035, 3040, 3048, 3064, 3076, 3083, 3090, 3096, 3099, 3113, 3556
Zero-point energy: 150.8 kcal/mol
Entropy at 298.15 K (vibrations below 60 cm^-1 counted as 60): 470.2 J/(mol K)
Rotational constants (GHz): 1.404, 0.413, 0.369

## CC#CCCB(O)O, C5H9BO2

Frequencies (harmonic, cm-1): 26, 48, 76, 126, 211, 222, 275, 363, 388, 442, 474, 580, 627, 680, 696, 746, 862, 953, 1008, 1041, 1057, 1060, 1098, 1156, 1177, 1215, 1297, 1358, 1410, 1422, 1438, 1463, 1493, 1493, 1494, 2307, 3030, 3043, 3050, 3082, 3092, 3124, 3126, 3763, 3850
Zero-point energy: 87.1 kcal/mol
Entropy at 298.15 K (vibrations below 60 cm^-1 counted as 60): 405.4 J/(mol K)
Rotational constants (GHz): 3.809, 1.045, 0.857

## CS[C@H](O)C(=O)CC1CCC1, C8H14O2S

Frequencies (harmonic, cm-1): 28, 48, 74, 99, 118, 146, 160, 190, 234, 306, 312, 359, 408, 449, 501, 565, 628, 690, 727, 756, 780, 801, 886, 903, 915, 940, 967, 980, 986, 993, 1054, 1078, 1126, 1134, 1152, 1204, 1218, 1251, 1259, 1263, 1272, 1278, 1294, 1303, 1349, 1359, 1413, 1443, 1459, 1475, 1484, 1491, 1494, 1519, 1751, 3019, 3051, 3052, 3054, 3071, 3074, 3077, 3092, 3115, 3116, 3135, 3146, 3154, 3688
Zero-point energy: 132.8 kcal/mol
Entropy at 298.15 K (vibrations below 60 cm^-1 counted as 60): 465.8 J/(mol K)
Rotational constants (GHz): 1.660, 0.565, 0.503

## C=CO[C@H](C=C)/C=C/CC(=O)O, C9H12O3

Frequencies (harmonic, cm-1): 30, 34, 55, 68, 98, 104, 157, 184, 225, 257, 302, 365, 379, 414, 511, 535, 543, 613, 634, 661, 690, 708, 813, 841, 893, 938, 946, 955, 966, 990, 994, 1013, 1029, 1102, 1134, 1159, 1181, 1220, 1232, 1276, 1302, 1313, 1324, 1331, 1361, 1369, 1422, 1448, 1459, 1466, 1678, 1697, 1732, 1818, 3036, 3039, 3106, 3146, 3147, 3160, 3168, 3183, 3205, 3241, 3280, 3771
Zero-point energy: 122.2 kcal/mol
Entropy at 298.15 K (vibrations below 60 cm^-1 counted as 60): 484.1 J/(mol K)
Rotational constants (GHz): 1.427, 0.450, 0.373

## O=C(O)C[C@H](O)CC(=O)CCCl, C7H11ClO4

Frequencies (harmonic, cm-1): 26, 40, 66, 72, 90, 108, 141, 173, 209, 273, 315, 355, 411, 453, 477, 540, 550, 585, 641, 681, 685, 760, 800, 864, 876, 900, 935, 985, 1016, 1055, 1097, 1102, 1151, 1166, 1180, 1229, 1239, 1271, 1288, 1307, 1309, 1364, 1396, 1405, 1419, 1452, 1457, 1466, 1481, 1500, 1760, 1793, 3015, 3045, 3066, 3068, 3094, 3110, 3115, 3125, 3172, 3761, 3766
Zero-point energy: 114.7 kcal/mol
Entropy at 298.15 K (vibrations below 60 cm^-1 counted as 60): 486.6 J/(mol K)
Rotational constants (GHz): 1.741, 0.291, 0.283

## C=C[C@H]1CN[C@H]2C[C@H](C(C)=O)CS[C@@H]2C1, C12H19NOS

Frequencies (harmonic, cm-1): 54, 59, 74, 108, 120, 146, 181, 217, 243, 292, 300, 311, 342, 358, 377, 384, 421, 445, 484, 513, 550, 556, 585, 686, 699, 731, 762, 789, 823, 839, 874, 891, 919, 938, 940, 955, 980, 985, 1005, 1028, 1036, 1051, 1073, 1093, 1105, 1151, 1156, 1168, 1180, 1196, 1212, 1227, 1232, 1255, 1274, 1308, 1323, 1331, 1339, 1346, 1360, 1373, 1380, 1389, 1395, 1398, 1407, 1457, 1464, 1479, 1485, 1487, 1491, 1498, 1505, 1690, 1770, 2987, 3005, 3012, 3025, 3032, 3036, 3042, 3048, 3050, 3080, 3085, 3112, 3114, 3115, 3125, 3150, 3161, 3236, 3485
Zero-point energy: 185.8 kcal/mol
Entropy at 298.15 K (vibrations below 60 cm^-1 counted as 60): 501.3 J/(mol K)
Rotational constants (GHz): 1.075, 0.356, 0.314